Electron affinities of radicals (computed, isolated molecules, 298.15 K, from a machine-learned potential, ±2 kJ/mol)

radical: anion; electron affinity (kJ/mol)
- COC(=O)N1CCC(C[NH])CC1=O: COC(=O)N1CCC(C[NH-])CC1=O; 132.9
- COC(=O)C1CCN([O])C(=O)C1: COC(=O)C1CCN([O-])C(=O)C1; 162.9
- COC(=O)N1CC[C](C#N)CC1=O: COC(=O)N1CC[C-](C#N)CC1=O; 177.3
- COC(=O)N1CCC(C)[CH]C1=O: COC(=O)N1CCC(C)[CH-]C1=O; 179.5
- COC(=O)N1CCC(C2CC2)[CH]C1=O: COC(=O)N1CCC(C2CC2)[CH-]C1=O; 190.0
- COC(=O)N1CCC(C(C)(C)C)[CH]C1=O: COC(=O)N1CCC(C(C)(C)C)[CH-]C1=O; 190.7
- COC(=O)[C]1CCN(S)C(=O)C1: COC(=O)[C-]1CCN(S)C(=O)C1; 192.9
- COC(=O)[C]1CCN(OC(C)=O)C(=O)C1: COC(=O)[C-]1CCN(OC(C)=O)C(=O)C1; 193.8
- COC(=O)N1CCC(CN)[CH]C1=O: COC(=O)N1CCC(CN)[CH-]C1=O; 194.8
- COC(=O)N1CCC(Cc2ccccc2)[CH]C1=O: COC(=O)N1CCC(Cc2ccccc2)[CH-]C1=O; 196.3
- COC(=O)[C]1CCN(O)C(=O)C1: COC(=O)[C-]1CCN(O)C(=O)C1; 197.4
- COC(=O)C1[CH]C(=O)N(O)CC1: COC(=O)C1[CH-]C(=O)N(O)CC1; 200.6
- COC(=O)[C]1CCN(S(C)(=O)=O)C(=O)C1: COC(=O)[C-]1CCN(S(C)(=O)=O)C(=O)C1; 201.5
- COC(=O)C1CCN([S])C(=O)C1: COC(=O)C1CCN([S-])C(=O)C1; 207.3
- [CH2]C(=O)ON1CCC(C(=O)OC)CC1=O: [CH2-]C(=O)ON1CCC(C(=O)OC)CC1=O; 216.1
- COC(=O)C1[CH]C(=O)N(OC(C)=O)CC1: COC(=O)C1[CH-]C(=O)N(OC(C)=O)CC1; 224.3
- COC(=O)N1CCC(C(F)(F)F)[CH]C1=O: COC(=O)N1CCC(C(F)(F)F)[CH-]C1=O; 230.0
- COC(=O)C1[CH]C(=O)N(S(C)(=O)=O)CC1: COC(=O)C1[CH-]C(=O)N(S(C)(=O)=O)CC1; 238.8
- COC(=O)N1CCC(C#N)[CH]C1=O: COC(=O)N1CCC(C#N)[CH-]C1=O; 242.9
- [CH2]S(=O)(=O)N1CCC(C(=O)OC)CC1=O: [CH2-]S(=O)(=O)N1CCC(C(=O)OC)CC1=O; 249.2